# Reaction thermochemistry, computed (isolated molecules, 298.15 K, ±1.7 to 4 kJ/mol)

reaction	type	ΔH (kJ/mol)	ΔG (kJ/mol)
Clc1noc(Cl)n1 + Br (hydrogen bromide) → Clc1noc(Br)n1 + Cl (hydrogen chloride)	reverse of the exchange of bromine for chlorine	-2.6	-2.6
CC(=O)O (acetic acid) + NC=COCO → CC(=O)OCOC=CN + O (water)	reverse of the hydrolysis of the C(=O)-O bond	-22.5	-15.0
CN(CCl)C1CCCC1C(=O)N=[N+]=[N-] + Cl (hydrogen chloride) → CN(C)C1CCCC1C(=O)N=[N+]=[N-] + ClCl (chlorine)	reverse of the chlorination of a saturated carbon	144.6	141.2
CC#N (acetonitrile) + CF (fluoromethane) → N#CCF + C (methane)	reverse of the exchange of groups with methane	13.8	15.1
C#CC1COC(C(=O)O)C1 + O (water) → C#CC1COC(C=O)C1 + OO (hydrogen peroxide)	reverse of the oxidation of the C(=O)-H group with hydrogen peroxide	369.5	361.7
O=CC(C=CNC(=O)CCl)c1ccccc1 + Cl (hydrogen chloride) → CC(=O)NC=CC(C=O)c1ccccc1 + ClCl (chlorine)	reverse of the chlorination of a saturated carbon	106.8	102.7